Geometry (computed, gas phase, Å, at the energy minimum)

47
C14H27NO4Si
H 1.8130 2.2219 -4.0038
H -2.0493 -2.7618 0.4539
H -0.6933 -3.3154 1.9835
H -3.1890 -1.5826 1.1166
C 1.3758 -0.9124 1.4731
C 0.3304 3.9556 -1.7147
O 3.1611 -1.3156 0.0155
H 0.2720 -2.1925 0.1749
H -0.7854 0.9996 2.0383
H -2.3043 2.3774 -2.7689
H 0.6593 1.5872 0.0743
H -0.5248 4.3202 -1.1429
H -2.4797 0.6108 1.8176
C -0.0755 1.1609 -0.6212
C 1.7960 -2.1645 2.2454
H 1.1416 -3.5580 3.7275
H 1.2228 4.0826 -1.0999
C -1.4974 0.5416 1.3474
C -1.1531 -0.9406 1.2245
C -1.4590 1.2826 0.0197
H -1.5847 0.9832 -3.5776
N 2.5985 -0.4759 0.7045
H 2.7757 -1.9809 2.6897
H -1.7053 2.3332 0.1866
C 0.2033 -1.1462 0.4933
H 2.5077 1.6087 -2.5036
O -1.0806 -1.3593 2.5920
O -0.5584 -0.8367 -1.8153
H -2.4406 -1.3259 -0.4766
C -2.2783 -1.6984 0.5301
O 2.9463 0.6917 0.8000
H 0.8584 -1.8787 4.1676
C -0.6080 -2.6683 2.8603
Si 0.1055 2.1667 -2.2152
C 0.3003 -0.3013 -0.8042
H -2.2178 0.8888 -0.6591
H -0.2157 -1.6949 -2.0750
C 0.8260 -2.5877 3.3386
H 0.4356 4.5954 -2.5924
H 1.3246 -0.3605 -1.1756
H -1.3012 2.6172 -4.1963
H 1.1710 -0.0781 2.1382
H -1.2472 -3.0850 3.6389
C -1.4144 2.0200 -3.2897
H 1.4927 0.5628 -3.5026
H 1.9250 -2.9706 1.5223
C 1.6208 1.5835 -3.1399
SMILES: C[C@]12CC[C@H]([Si](C)(C)C)[C@H](O)[C@H]1[C@H]([N+](=O)[O-])CCCO2

47
C14H27NO4Si
H 0.7784 -1.5255 3.1509
C -0.6496 -0.4018 0.1665
O -2.9441 0.1686 1.7475
C 0.0777 -3.4536 0.9165
Si 0.8719 2.5549 -1.0733
H 1.4430 0.8015 1.5083
O 0.1046 -1.4162 -1.9188
C -1.2497 -3.5463 0.1857
H -0.9377 -1.6177 2.7316
H 1.4182 3.0071 1.3231
H -0.8835 0.3215 -1.8362
H 0.7094 -4.2930 0.6295
C -0.1008 -0.1715 -1.2552
N -3.0934 -0.2271 0.5997
H 3.2867 3.1453 -1.0975
H -0.8524 0.5830 0.5944
H -0.6630 4.1210 -2.2138
H -0.3102 2.6866 1.1429
C 2.4141 3.4079 -1.6978
H 2.6267 3.1349 -2.7324
H -3.2603 -2.8026 0.2561
H -2.3336 -2.4470 1.6946
H 0.3584 4.2312 0.6392
C -2.2726 -2.5004 0.6088
H 0.6400 -1.9514 -1.3192
C 0.4174 -1.0224 1.0961
C -2.0163 -1.1122 0.0206
H -1.0841 -3.4939 -0.8914
C 1.1582 0.6918 -1.2744
H -0.0821 -3.5158 1.9955
H -0.5006 2.6338 -3.1462
O 0.8523 -2.3051 0.6008
H -1.5328 2.6754 -1.7169
C -0.0167 -1.0747 2.5561
H -2.2621 -1.1558 -1.0368
C -0.5909 3.0350 -2.1354
H 1.5211 0.6374 -2.3093
H -1.6628 -4.5346 0.4002
O -4.0632 0.0142 -0.1022
C 1.6811 -0.1551 1.0419
C 0.5549 3.1571 0.6736
H -0.1789 -0.0575 2.9085
H 3.1047 0.7203 -0.3047
C 2.2238 0.0771 -0.3608
H 2.4324 -0.6433 1.6643
H 2.5673 -0.8732 -0.7759
H 2.2994 4.4922 -1.6546
SMILES: C[C@]12CC[C@H]([Si](C)(C)C)[C@@H](O)[C@H]1[C@H]([N+](=O)[O-])CCCO2

47
C14H27NO4Si
H -3.2713 2.3834 -1.3237
H 3.0879 -3.4834 -0.2712
C -2.2638 2.3444 0.6041
H -3.8340 -0.0878 -1.3125
O -1.0159 0.8744 -3.8519
H 4.2314 -1.3552 1.7651
H -4.2337 1.8067 -0.0005
H 1.4295 -4.0599 -0.0510
H 2.1132 -0.7312 -0.6194
H -0.6710 -0.7735 0.5853
H 0.4981 -2.1940 -1.5262
H 3.7154 -2.4475 3.0462
O -0.2058 -2.0583 -0.8855
C 1.4436 -0.6798 0.2543
C 1.6458 0.6861 0.9178
H 2.6695 -4.4398 1.1447
H 3.1922 -0.7648 3.0616
C -0.1670 1.7236 -0.5321
H 0.1445 -1.5134 3.0827
H 0.2844 2.8535 -2.2973
C -0.4085 2.9080 -1.4593
Si 1.8879 -2.1119 1.4175
C 0.0133 -0.7909 -0.2640
H 1.9414 1.8038 -0.8927
H -1.7788 -0.9638 -2.0575
H -2.1844 3.4268 0.4710
C -3.2314 1.7648 -0.4303
H 1.3911 2.7833 0.4663
H -0.4101 -2.8111 2.0194
C -2.9478 0.3211 -0.8315
H 0.3243 0.3083 -2.0686
O -0.9750 1.7554 0.6504
H 1.0310 0.7563 1.8185
H -1.4137 2.9505 -1.8691
C 0.4502 -2.4264 2.5685
H 2.6840 0.8023 1.2302
O -3.1098 1.1341 -3.3940
N -1.9786 0.7744 -3.1066
H -2.6519 2.1672 1.6061
C -1.7670 0.0869 -1.7657
C 2.3040 -3.6667 0.4662
H -0.2214 3.8352 -0.9179
C -0.3639 0.3570 -1.2206
C 1.2731 1.8168 -0.0270
C 3.3936 -1.6184 2.4137
H -2.7626 -0.2856 0.0571
H 0.7178 -3.1611 3.3294
SMILES: C[C@]12CC[C@@H]([Si](C)(C)C)[C@H](O)[C@H]1[C@H]([N+](=O)[O-])CCCO2

47
C14H27NO4Si
C 2.1646 -0.9683 2.4456
C 3.0410 -0.5146 1.2838
Si -2.1977 1.8017 -0.4691
H -2.0477 3.1331 -2.5614
C -1.6506 2.0963 1.2927
H 0.3170 0.0868 0.8323
H 1.6862 -2.3937 -1.7478
H -0.5855 2.3251 1.3558
H -4.5822 2.3952 -0.1555
H -1.7061 0.2085 -2.2299
H 1.2798 -3.7439 -0.6730
H -1.8498 1.2307 1.9272
H 0.4623 1.4262 -1.2528
O 0.7271 -0.2345 -2.4261
C 0.1692 0.3711 -1.2524
H 2.8151 -0.2067 -0.8651
H -0.6605 -2.2769 -1.7588
H -0.6951 3.5098 -1.4896
H 2.5776 -2.6325 -0.2468
C 1.5962 -2.7012 -0.7086
C 2.2979 0.0389 0.0575
O 2.9801 2.1233 -0.7720
C -1.7631 3.2876 -1.5190
N 2.3904 1.5432 0.1255
C -1.8141 -1.0172 -0.4649
H 3.6569 -1.3535 0.9588
H -2.2886 4.1750 -1.1623
H -2.1962 2.9431 1.7137
H 1.4495 -0.1924 2.7211
H -1.9095 -0.8465 0.6117
H -4.3311 0.6719 0.1114
H 2.8132 -1.1180 3.3118
H -4.3871 1.3108 -1.5317
C 0.5362 -1.8474 -0.0235
H -2.8023 -1.3113 -0.8187
C -1.3638 0.2656 -1.1888
H 1.0358 -2.6491 3.1486
C -0.8150 -2.1392 -0.6886
H 0.4966 0.3137 -3.1784
O 1.8651 2.0937 1.0848
C -4.0446 1.5169 -0.5162
O 0.3312 -2.2476 1.3391
H 2.1735 -3.0369 1.8629
C 1.4479 -2.2909 2.2065
C 0.8148 -0.3167 -0.0505
H 3.7373 0.2502 1.6296
H -1.1720 -3.0795 -0.2686
SMILES: C[C@]12CC[C@@H]([Si](C)(C)C)[C@H](O)[C@@H]1[C@@H]([N+](=O)[O-])CCCO2

27
C8H15NO3
H 1.1001 0.5998 1.0135
H -1.7206 -0.5070 1.2162
H -0.2144 1.9080 -1.2031
H -0.4345 -0.7196 3.2887
H 2.5279 -1.0877 2.5791
O -1.2859 0.4361 -3.5234
H 0.1013 -2.2930 1.1473
N 0.8728 1.0349 -3.7136
C 1.5068 -1.4650 2.6033
C 0.9198 -1.5722 1.1785
C -1.0822 0.0064 -0.7310
H -2.1327 1.7145 0.6764
H 0.7930 1.0630 -4.7134
H -0.9130 -1.0492 -0.9741
C 0.3699 -0.1381 1.3510
O -2.4089 0.3784 -1.0608
C -0.2331 0.7514 -2.9863
C -0.9853 0.1817 0.7797
H 0.8197 0.5215 3.4725
C -0.0720 0.8626 -1.4861
H 1.5983 -1.7719 0.3508
C 0.4968 -0.3287 2.8780
H 1.7196 1.3430 -3.2779
H -2.4475 0.3838 -2.0283
H 0.9445 0.5803 -1.2085
O -1.3096 1.5152 1.1348
H 1.4694 -2.3479 3.2365
SMILES: NC(=O)C[C@H](O)[C@H](O)C1CCC1

22
C11H8N2O
H 2.9240 1.5745 0.9795
C 0.0051 -0.3490 -1.1126
H 1.1688 1.4087 4.7057
C 0.1778 0.2853 3.1586
N 2.1503 1.6009 2.8994
H -1.3979 0.6804 0.1519
H 1.1576 -1.4222 -2.5572
C -0.9254 -1.3549 -3.0995
O 2.3371 -0.1240 -0.8227
N 0.1464 -0.0799 1.8769
H -3.3315 0.2190 -1.3030
C -2.1877 -0.8863 -2.7430
C 2.1339 1.2180 1.6248
C -1.2620 0.1158 -0.7569
C -2.3529 -0.1482 -1.5771
C 1.2290 -0.0436 -0.3250
H -3.0395 -1.0954 -3.3747
H -0.7965 -1.9282 -4.0063
H -0.6080 -0.0947 3.7973
C 1.1677 1.1196 3.6635
C 0.1674 -1.0807 -2.2922
C 1.1363 0.3846 1.1126
SMILES: O=C(c1ccccc1)c1cnccn1